Computed positions (Å) and forces (eV/Å, ±0.009), distorted molecules. Atoms in the order of the SMILES, hydrogens last

C(=C/C1CC1)/OCC1CC1

Energy above the relaxed shape: 6.851 eV

C1: at (-0.202, -1.464, 0.308); force (7.019, 4.470, 1.066)
C2: at (0.992, -1.592, 1.095); force (-9.082, -4.605, -2.363)
C3: at (1.744, -0.568, 1.399); force (8.511, 3.454, 4.439)
C4: at (2.454, -0.384, 2.913); force (-3.134, -8.264, -2.885)
C5: at (3.286, -1.047, 1.771); force (-0.440, 4.088, 1.648)
O6: at (-0.150, -0.270, -0.486); force (-2.914, -2.485, 0.330)
C7: at (-1.512, -0.181, -1.199); force (9.348, -4.483, -5.889)
C8: at (-1.291, 0.888, -2.093); force (-12.427, 4.032, 9.804)
C9: at (-2.792, 1.584, -2.275); force (4.545, 1.772, -2.796)
C10: at (-1.740, 2.388, -1.343); force (-3.619, -8.957, -3.219)
H11: at (-0.878, -2.143, 0.020); force (-2.279, -2.643, -0.667)
H12: at (0.894, -2.417, 1.765); force (0.604, -0.762, 0.305)
H13: at (1.827, 0.337, 0.921); force (-0.574, 1.608, -1.385)
H14: at (1.940, -1.149, 3.637); force (1.180, 1.906, -1.136)
H15: at (2.591, 0.546, 3.179); force (0.803, 4.513, 1.394)
H16: at (4.176, -0.262, 1.613); force (-1.828, -2.554, -0.495)
H17: at (3.367, -2.116, 1.889); force (0.628, 0.101, -0.315)
H18: at (-2.148, -0.187, -0.531); force (-6.481, 1.186, 6.304)
H19: at (-1.716, -1.226, -1.752); force (0.778, 1.930, 0.788)
H20: at (-0.739, 1.035, -2.782); force (7.279, 1.037, -8.519)
H21: at (-3.661, 1.041, -2.042); force (-0.660, -0.525, 1.332)
H22: at (-2.925, 1.939, -3.347); force (0.310, -0.065, 1.501)
H23: at (-2.138, 2.457, -0.428); force (-0.453, -0.110, 3.634)
H24: at (-1.298, 3.125, -1.745); force (2.885, 5.357, -2.875)

C[Si](C)(C)c1ccc(CC#N)cc1

Energy above the relaxed shape: 10.969 eV

C1: at (3.128, -0.617, -0.115); force (5.317, -4.290, 6.523)
Si2: at (1.998, 0.507, -0.651); force (-7.284, -6.092, -4.938)
C3: at (2.370, 2.108, -0.568); force (-1.488, 4.903, 4.623)
C4: at (1.757, -0.049, -2.638); force (6.209, 19.381, 6.196)
C5: at (0.130, 0.001, -0.068); force (5.164, 2.438, -0.108)
C6: at (-0.514, 0.931, 0.714); force (3.964, 0.161, -2.947)
C7: at (-1.632, 0.687, 1.222); force (-12.023, -3.035, 5.674)
C8: at (-2.317, -0.648, 1.138); force (4.142, 0.258, -0.331)
C9: at (-3.638, -0.973, 1.984); force (2.410, -4.674, -10.746)
C10: at (-4.731, -0.755, 0.872); force (-4.615, 0.297, -4.203)
N11: at (-5.611, -0.603, -0.006); force (5.560, -0.899, 5.519)
C12: at (-1.451, -1.714, 0.392); force (-1.952, 8.788, 3.602)
C13: at (-0.251, -1.270, -0.163); force (-6.446, 4.100, 5.059)
H14: at (3.023, -1.757, 0.082); force (-0.330, 1.945, -1.227)
H15: at (3.191, -0.447, 1.311); force (0.197, 0.096, -3.770)
H16: at (4.205, -0.440, -0.500); force (-1.628, -0.241, 0.777)
H17: at (3.201, 2.405, -1.011); force (4.000, 1.045, -2.001)
H18: at (2.504, 2.397, 0.560); force (-0.385, -0.286, -1.916)
H19: at (1.609, 2.724, -0.994); force (-0.788, 0.452, -0.040)
H20: at (0.945, 0.799, -2.922); force (1.736, -1.833, 0.276)
H21: at (2.879, 0.547, -2.989); force (-3.200, -2.466, 0.123)
H22: at (1.468, -0.808, -2.928); force (-4.080, -13.561, -5.130)
H23: at (-0.223, 1.899, 0.777); force (1.601, 2.705, 0.126)
H24: at (-2.368, 1.436, 1.891); force (2.486, -1.451, -1.896)
H25: at (-3.528, -2.063, 2.041); force (-0.726, 0.479, 1.375)
H26: at (-3.916, -0.327, 2.607); force (-1.376, 4.469, 6.162)
H27: at (-1.993, -2.518, 0.366); force (-1.812, -5.298, -0.800)
H28: at (0.076, -1.963, -0.643); force (5.350, -7.394, -5.983)